Enthalpies of isomers, calculated (gas phase, 298.15 K, ±0.019 eV)

**C8H9NO2S**

isomer: enthalpy above the lowest of these (eV)
O=C(CO)Nc1cccc(S)c1: 0.000
CN(C)C(=O)C(=O)c1cccs1: 0.584
C=Cc1ccc(S(C)(=O)=O)nc1: 1.350

**C16H25F3N2O2**

FC(F)[C@H]1CCC[C@H](OC[C@@]23NCOC[C@@]24[C@@H](CN3)C[C@@H]4F)C1: 0.000
FC(F)[C@H]1CCC[C@H](OC[C@]23NCOC[C@]24[C@H](CN3)C[C@@H]4F)C1: 0.214
FC(F)[C@H]1CCC[C@H](OC[C@@]23NCOC[C@@]24[C@@H](CN3)C[C@H]4F)C1: 0.301
FC(F)[C@H]1CCC[C@H](OC[C@@]23NCOC[C@]24[C@@H](CN3)C[C@@H]4F)C1: 0.886